Calculated electron affinities of radicals (isolated molecules, 298.15 K, ±0.5 kcal/mol)

| radical | anion | electron affinity (kcal/mol) |
| --- | --- | --- |
| COC(C[O])c1ccncc1 | COC(C[O-])c1ccncc1 | 55.2 |